Computed electron affinities of radicals (isolated molecules, 298.15 K, from a machine-learned potential, ±0.02 eV):

radical,anion,electron affinity (eV)
[CH2]C(=O)OCN=CCN,[CH2-]C(=O)OCN=CCN,2.131
CC(=O)OCN=CC[NH],CC(=O)OCN=CC[NH-],1.278